Conformers (calculated, gas phase, atoms numbered as in the SMILES, hydrogens last, machine-learned potential, ±0.4 kJ/mol):

**NC(=O)[C@H](O)CC(=O)Cc1ccc(N)cc1**

{"conformer": "1", "shape": "H17-N1-C2-O3 -172°; N1-C2-C4-O5 -25°; C2-C4-O5-H20 -76°; C2-C4-C6-C7 60°; C4-C6-C7-O8 34°; hydrogen bond O5-H···O8 1.96 Å", "relative_energy_kj_per_mol": 0.00}
{"conformer": "2", "shape": "H17-N1-C2-O3 0°; N1-C2-C4-O5 -174°; C2-C4-O5-H20 -3°; C2-C4-C6-C7 -83°; C4-C6-C7-O8 16°; hydrogen bond N1-H···O8 1.96 Å; hydrogen bond O5-H···O3 1.92 Å", "relative_energy_kj_per_mol": 1.39}
{"conformer": "3", "shape": "H17-N1-C2-O3 -178°; N1-C2-C4-O5 -7°; C2-C4-O5-H20 -180°; C2-C4-C6-C7 -176°; C4-C6-C7-O8 -18°; hydrogen bond O5-H···O8 1.99 Å", "relative_energy_kj_per_mol": 1.66}
{"conformer": "4", "shape": "H17-N1-C2-O3 -180°; N1-C2-C4-O5 -172°; C2-C4-O5-H20 -5°; C2-C4-C6-C7 -82°; C4-C6-C7-O8 8°; hydrogen bond N1-H···O8 1.99 Å; hydrogen bond O5-H···O3 1.93 Å", "relative_energy_kj_per_mol": 2.36}
{"conformer": "5", "shape": "H17-N1-C2-O3 -171°; N1-C2-C4-O5 -28°; C2-C4-O5-H20 -76°; C2-C4-C6-C7 58°; C4-C6-C7-O8 37°; hydrogen bond O5-H···O8 1.97 Å", "relative_energy_kj_per_mol": 4.17}

**O=[N+]([O-])c1ccnc(Oc2ccccc2)n1**

{"conformer": "1", "shape": "O1-N2-C4-C5 3°; N7-C8-O9-C10 178°; C8-O9-C10-C11 -85°", "relative_energy_kj_per_mol": 0.00}
{"conformer": "2", "shape": "O1-N2-C4-C5 2°; N7-C8-O9-C10 -2°; C8-O9-C10-C11 -83°", "relative_energy_kj_per_mol": 1.17}
{"conformer": "3", "shape": "O1-N2-C4-C5 2°; N7-C8-O9-C10 -179°; C8-O9-C10-C11 179°", "relative_energy_kj_per_mol": 7.19}
{"conformer": "4", "shape": "O1-N2-C4-C5 -179°; N7-C8-O9-C10 1°; C8-O9-C10-C11 180°", "relative_energy_kj_per_mol": 11.77}

**COC(=O)[C@H]1CCCO1**

{"conformer": "1", "shape": "C1-O2-C3-O4 1°; O2-C3-C5-C6 89°", "relative_energy_kj_per_mol": 0.00}
{"conformer": "2", "shape": "C1-O2-C3-O4 1°; O2-C3-C5-C6 87°", "relative_energy_kj_per_mol": 1.00}
{"conformer": "3", "shape": "C1-O2-C3-O4 1°; O2-C3-C5-C6 -99°", "relative_energy_kj_per_mol": 2.26}
{"conformer": "4", "shape": "C1-O2-C3-O4 1°; O2-C3-C5-C6 -84°", "relative_energy_kj_per_mol": 2.29}
{"conformer": "5", "shape": "C1-O2-C3-O4 -3°; O2-C3-C5-C6 159°", "relative_energy_kj_per_mol": 3.97}

**O=[N+]([O-])[C@H]1CC[C@@H]2OCS[C@H]12**

{"conformer": "1", "shape": "O1-N2-C4-C5 -84°", "relative_energy_kj_per_mol": 0.00}
{"conformer": "2", "shape": "O1-N2-C4-C5 -88°", "relative_energy_kj_per_mol": 3.51}

**C/N=C/c1ccc(OC)cc1**

{"conformer": "1", "shape": "N2-C3-C4-C5 0°; C6-C7-O8-C9 -180°", "relative_energy_kj_per_mol": 0.00}
{"conformer": "2", "shape": "N2-C3-C4-C5 180°; C6-C7-O8-C9 179°", "relative_energy_kj_per_mol": 8.70}

**C/N=C\c1ccc(OC)cc1**

{"conformer": "1", "shape": "N2-C3-C4-C5 -39°; C6-C7-O8-C9 1°", "relative_energy_kj_per_mol": 0.00}
{"conformer": "2", "shape": "N2-C3-C4-C5 -143°; C6-C7-O8-C9 1°", "relative_energy_kj_per_mol": 0.03}